**Calculated conformers of O=S(=O)(Nc1cccnc1)c1nccs1 (gas phase, atoms numbered as in the SMILES, hydrogens last, machine-learned potential, ±0.4 kJ/mol)**

{"conformer": "1", "shape": "O1-S2-N4-C5 55°; S2-N4-C5-C6 -65°; O1-S2-C11-N12 -167°", "energy_above_the_lowest_kj_per_mol": 0.00}
{"conformer": "2", "shape": "O1-S2-N4-C5 171°; S2-N4-C5-C6 -110°; O1-S2-C11-N12 -61°", "energy_above_the_lowest_kj_per_mol": 3.51}
{"conformer": "3", "shape": "O1-S2-N4-C5 37°; S2-N4-C5-C6 5°; O1-S2-C11-N12 -43°", "energy_above_the_lowest_kj_per_mol": 9.20}
{"conformer": "4", "shape": "O1-S2-N4-C5 175°; S2-N4-C5-C6 -118°; O1-S2-C11-N12 180°", "energy_above_the_lowest_kj_per_mol": 12.84}